Computed geometry (isolated molecules, Å, at the energy minimum)

53
C14H33N3O2Si
H 0.0722 0.2995 -4.2635
N 0.9605 2.0503 -3.6181
C -2.2708 -0.7126 2.0260
H -0.1925 1.9604 2.6906
H 2.5302 0.7703 -1.0180
H 0.1978 4.6482 0.4324
N 1.8558 0.8936 0.9586
H -2.3477 -1.5227 1.3005
H 1.4766 2.1759 -4.4808
H -0.8084 0.8009 3.8755
H -2.2579 -1.1593 3.0226
C -0.0809 -4.5626 0.0220
C -1.0234 0.1442 1.8191
H 0.5244 2.3331 0.1353
H 2.6624 1.4539 1.2045
C 0.5949 -3.7789 1.1319
H 1.4760 0.5684 2.9899
N 0.0503 2.8417 -0.6102
H -0.8627 -3.9762 -0.4605
H -1.1082 0.6415 0.8536
H 1.6277 0.0270 -3.4681
C -0.5546 4.0562 -0.0862
H 1.3475 2.8365 -1.9275
H 2.9860 -0.6151 -0.0068
H -1.3866 -1.7923 -2.5265
H -1.2949 2.4434 -2.1519
O 1.2452 -2.6176 0.6470
H -0.9490 4.6512 -0.9098
C 2.1841 0.1012 -0.2307
H -2.3249 -0.9657 -1.2814
C 0.7036 0.6189 -3.4279
O 1.9230 2.4591 -2.6296
C 0.9416 -0.6688 -0.6839
C -0.9325 1.9584 -1.2386
H -3.1744 -0.1079 1.9445
C -1.7097 -0.8119 -2.1699
C -0.9783 1.2324 2.8862
H 2.3326 -0.7587 2.2003
H 1.3700 -4.3836 1.6012
H 0.1209 -1.4881 2.5854
H -1.9287 1.7662 2.9175
H -0.5397 -5.4664 0.4235
H 1.2848 -1.4221 -1.4076
C 0.2356 -0.7387 1.7937
C 1.5440 -0.0063 2.0680
C 0.3629 -1.5049 0.4651
H -1.8178 1.8050 -0.6027
H -2.3457 -0.3714 -2.9396
H -0.1305 -3.5141 1.9091
Si -0.2413 0.2945 -1.8106
H -0.6190 -1.8875 0.1711
H -1.3793 3.8501 0.6083
H 0.6491 -4.8484 -0.7332

Structure: CCO[C@H]1[C@H](C(C)C)CNC[C@@H]1[Si@@](C)(CNC)CNO

43
C15H21NO4S2
C -3.4703 -1.6362 -0.4817
N -0.4277 2.5234 0.4650
C 1.0704 4.0060 -0.6792
H 0.4530 0.7932 -1.1621
C 1.5279 -1.2213 0.9618
C -1.0005 1.1747 2.7444
H -4.4452 -1.8202 -0.0303
C 0.4509 -0.2871 -1.0043
H -2.4613 -3.2013 0.6027
C -2.3772 -2.1273 0.4442
C 0.2953 0.8403 2.0224
H 1.0691 0.8004 2.7987
O -1.0775 -1.9274 -0.1191
H 1.1994 4.7979 -1.4016
S 0.0728 -0.8054 -2.6667
O 1.1418 -0.2974 -3.4824
H 2.5114 0.1088 -0.4690
H 2.7399 1.9850 1.4610
H -1.0695 3.9189 -0.8986
H 0.0263 -2.8041 -3.7856
C 2.1533 3.4618 -0.0010
H 3.1550 3.8263 -0.1789
C 0.1689 -2.5675 -2.7332
O -1.2801 -0.4143 -2.9405
C 1.8223 -0.7347 -0.4664
H -1.0795 2.2191 3.0883
H 1.1551 -2.8925 -2.4144
H 2.2832 -1.5193 -1.0626
H -3.3807 -0.5688 -0.6742
H -0.3013 -1.1810 2.1196
H -2.4346 -1.6344 1.4178
H -3.4212 -2.1516 -1.4388
H -1.4136 0.1099 0.0437
H 1.3357 -2.2915 0.9237
C -0.1982 3.5123 -0.4024
C 0.2058 -0.5533 1.3865
O -1.8801 0.3814 2.9711
C -0.5959 -0.6103 0.0722
C 1.9277 2.4389 0.9102
H 2.5526 -1.6753 3.0646
C 0.6241 1.9842 1.0970
S 2.9842 -0.9708 2.0116
H -0.6116 -2.9897 -2.1134

Structure: CCO[C@H]1[C@H]([C@H](C=O)c2ccccn2)[C@H](S)C[C@H]1S(C)(=O)=O

43
C15H21NO4S2
H -1.9729 1.0015 2.9629
H 1.0547 0.4739 4.1176
H -1.2548 -0.9149 1.5515
H -2.1220 -1.5743 -0.2643
H -0.7736 -2.1831 -2.9422
S 2.9007 -0.1873 -0.6256
H 0.4621 2.9232 -0.2864
C -2.5745 2.5317 -1.7261
H 2.9453 -1.7711 -2.3656
H -1.1446 -0.5601 -2.3259
H 2.4202 0.0633 2.0209
H 2.8580 -1.6217 2.2787
C 0.3549 -1.0076 0.0949
H 3.1930 -0.0895 -2.9167
H -0.9130 3.8277 -2.1671
O -0.6360 2.4480 3.3912
C 0.7144 -1.1903 2.4508
C -3.0233 1.5362 -0.8689
O 2.4105 1.1615 -0.5148
H -4.0086 1.1057 -0.9950
C -0.2398 -0.5348 1.4391
N -2.2975 1.0484 0.1411
H -3.2059 2.8839 -2.5283
C -1.4657 -2.1712 -0.9019
H 2.1085 -2.2595 0.0970
H 1.5481 -0.6545 -2.5098
H 0.1987 -0.2527 -0.6788
C -0.2938 0.9992 1.5030
H -2.4493 -1.6596 -2.7371
O 4.2654 -0.4710 -0.2924
S 0.5504 -0.7631 4.1977
C -1.0197 1.5087 2.7393
O -0.1624 -2.2545 -0.3283
C -1.4480 -1.6072 -2.3097
H -1.8338 -3.1950 -0.9098
H 0.7034 1.4398 1.4943
C 2.6056 -0.7431 -2.2759
C -1.0742 1.5587 0.3318
H 0.5005 -2.2617 2.4342
C -1.3031 3.0537 -1.5214
C 2.1016 -0.9677 1.8557
C -0.5387 2.5629 -0.4730
C 1.8592 -1.2324 0.3634

Structure: CCO[C@H]1[C@H]([C@H](C=O)c2ccccn2)[C@H](S)C[C@@H]1S(C)(=O)=O

43
C15H21NO4S2
H 2.4546 1.5829 -1.1412
H -2.5149 -2.5409 0.7815
S -1.8427 -0.0266 -1.5585
H 1.6212 -0.8521 -0.3923
C -2.0107 -4.4030 -0.1815
C 0.7492 0.8352 -2.2618
H 0.7324 3.0487 1.7986
H 0.7880 0.9626 3.1889
H 0.3419 -2.2037 2.7911
C 0.2846 -4.5420 -0.8148
H 1.1149 -5.0698 -1.2656
H -0.9845 0.9444 3.2270
H -1.8329 0.9878 -0.6863
C 0.8082 -1.5616 2.0220
C -0.9785 -5.1198 -0.7707
H 0.0606 -1.2298 -2.1372
C -0.4403 -2.6474 0.2436
H -1.0255 3.0744 1.9119
H 0.1198 1.4278 -2.9201
H -0.9756 -0.8088 1.1712
H -3.0095 -4.8124 -0.1304
H -0.5683 4.8479 -1.6510
H -1.1420 -6.1020 -1.1885
C 1.3650 1.6604 -1.1094
C -0.0652 -1.2957 0.8115
C -0.5314 3.7790 -1.4511
H 1.5485 0.4225 -2.8750
H -0.9575 3.2284 -2.2846
O 1.6828 4.0491 -0.1149
H 1.6675 1.1000 0.9789
N 0.5609 -3.3344 -0.3188
C -0.1048 1.5840 3.1569
O 1.7937 3.7367 -2.5751
H -1.0282 3.5331 -0.5203
C 0.8873 1.0379 0.2226
O -0.3083 1.6243 0.7165
O 1.9287 -1.1416 2.1685
C 0.6348 -0.4146 -0.2078
C -1.7377 -3.1438 0.3346
H -0.0875 2.2378 4.0288
C -0.1528 2.4213 1.8972
S 1.1929 3.4213 -1.3104
C -0.0384 -0.2974 -1.5840

Structure: CCO[C@H]1[C@@H]([C@H](C=O)c2ccccn2)[C@@H](S)C[C@H]1S(C)(=O)=O

35
C9H17F3N2O2S2
O 1.4033 1.2381 0.5067
S -0.4230 -1.1363 -3.4529
C -2.5239 -0.9187 2.6181
C 2.7295 1.6462 0.8211
H 1.9672 -0.1683 2.9900
H 3.1476 1.0566 1.6349
H -0.3686 -1.3079 -0.5606
H 0.4536 -1.8843 -2.7676
C 1.2445 -0.0952 0.1510
F -2.7816 -0.4912 -1.3348
C -0.6992 0.6893 -1.2932
H -1.9289 -0.4659 3.4094
H 3.3791 1.5471 -0.0479
F -2.7870 1.4997 -0.5207
C 1.5148 0.5907 -2.4743
N 1.2530 -0.7060 2.5184
H 1.5103 -1.9331 0.9688
C 0.0085 0.4311 -2.6343
H -0.8754 -2.0000 1.7571
C -0.2510 -0.2835 -0.1961
N 1.7364 -0.9746 1.2006
H -3.0088 -1.8069 3.0196
F -2.5784 1.2118 -2.6348
H -2.2428 -1.7504 0.6505
C -2.2172 0.7161 -1.4389
H 2.0141 0.4240 -3.4266
H 0.4228 -0.1267 2.4611
H -3.2890 -0.2101 2.3076
H 2.6536 2.6877 1.1160
H 1.7402 1.6020 -2.1311
H -0.3280 1.1890 -3.3410
C -1.6523 -1.2951 1.4473
S 2.2528 -0.5765 -1.3113
H -0.4299 1.6969 -0.9699
O -1.0464 -0.0958 0.9581

Structure: CCO[C@H]1[C@H](C(F)(F)F)[C@H](S)CS[C@@]1(NN)OC

35
C9H17F3N2O2S2
C 0.3214 1.2340 0.8031
H 2.4776 0.8042 -3.3370
H -0.4363 1.5951 1.5002
H 1.9510 1.1626 2.1784
C -2.5807 0.1489 0.8020
N -0.3883 -1.2693 -2.1003
C 1.3475 0.4405 1.6288
H -1.2880 -2.3288 -0.6470
F 2.1426 2.4272 -0.2485
S 0.4832 -0.5536 2.9024
S 1.4119 -1.6600 -0.1997
H -4.3905 -0.4817 1.7598
C 2.0960 -0.0598 -2.8025
F 1.0595 3.3887 1.3255
H 1.3699 -0.2990 3.8718
H 2.9593 -0.9703 1.4150
C -0.4503 0.3966 -0.2329
C 0.3979 -0.4852 -1.1642
H -0.4143 -3.2116 -1.7257
F 0.1375 3.1353 -0.6038
C 0.9278 2.5351 0.2906
H -3.0584 0.5483 -0.0986
O -1.3455 -0.4579 0.4473
C -3.4367 -0.9080 1.4535
H -2.4122 0.9810 1.4926
O 1.1387 0.4544 -1.8836
H -1.0826 -0.6621 -2.5175
H 2.9080 -0.5591 -2.2738
H -3.6289 -1.7234 0.7585
H -1.0067 1.0754 -0.8889
N -1.0515 -2.4342 -1.6264
H 1.6334 -0.7605 -3.4935
C 2.2781 -0.4143 0.7735
H 2.8641 0.2188 0.1088
H -2.9344 -1.3075 2.3322

Structure: CCO[C@H]1[C@H](C(F)(F)F)[C@@H](S)CS[C@]1(NN)OC